# Computed conformers (isolated molecules, atoms numbered as in the SMILES, hydrogens last, ±0.1 kcal/mol)

## CC(=O)N[C@H]1C[C@@H](C(=O)CC(=O)O)[C@@H](Br)S1

conformer: shape, ΔE (kcal/mol)
- 1: C1-C2-N4-C5 175°; C2-N4-C5-C6 163°; C6-C7-C8-O9 -10°; C7-C8-C10-C11 53°; C8-C10-C11-O12 -54°, 0.00
- 2: C1-C2-N4-C5 173°; C2-N4-C5-C6 168°; C6-C7-C8-O9 -8°; C7-C8-C10-C11 52°; C8-C10-C11-O12 -58°, 0.08
- 3: C1-C2-N4-C5 170°; C2-N4-C5-C6 170°; C6-C7-C8-O9 -5°; C7-C8-C10-C11 156°; C8-C10-C11-O12 -157°; hydrogen bond O13-H···O9 1.77 Å, 1.14
- 4: C1-C2-N4-C5 174°; C2-N4-C5-C6 165°; C6-C7-C8-O9 -6°; C7-C8-C10-C11 -170°; C8-C10-C11-O12 169°; hydrogen bond O13-H···O9 1.75 Å, 1.59
- 5: C1-C2-N4-C5 180°; C2-N4-C5-C6 86°; C6-C7-C8-O9 159°; C7-C8-C10-C11 -64°; C8-C10-C11-O12 1°, 2.15

## COC(=O)c1ncncc1S(N)(=O)=O

- 1: C1-O2-C3-O4 2°; O2-C3-C5-N6 -57°; C9-C10-S11-N12 -111°; C10-S11-N12-H20 73°; hydrogen bond N12-H···O4 2.07 Å, 0.00
- 2: C1-O2-C3-O4 1°; O2-C3-C5-N6 -53°; C9-C10-S11-N12 -107°; C10-S11-N12-H20 144°; hydrogen bond N12-H···O4 2.18 Å, 1.33
- 3: C1-O2-C3-O4 -5°; O2-C3-C5-N6 122°; C9-C10-S11-N12 -100°; C10-S11-N12-H20 -91°, 3.96

## COC(O)(Cc1ccc(N)cc1)OC

- 1: C1-O2-C3-O4 -45°; O2-C3-O4-H18 168°; O2-C3-C5-C6 -172°; C3-C5-C6-C7 98°; C8-C9-N10-H23 155°, 0.00
- 2: C1-O2-C3-O4 58°; O2-C3-O4-H18 74°; O2-C3-C5-C6 -72°; C3-C5-C6-C7 79°; C8-C9-N10-H23 -26°, 0.05
- 3: C1-O2-C3-O4 54°; O2-C3-O4-H18 -116°; O2-C3-C5-C6 173°; C3-C5-C6-C7 -109°; C8-C9-N10-H23 27°, 0.26
- 4: C1-O2-C3-O4 54°; O2-C3-O4-H18 -109°; O2-C3-C5-C6 60°; C3-C5-C6-C7 -69°; C8-C9-N10-H23 -26°, 1.36
- 5: C1-O2-C3-O4 64°; O2-C3-O4-H18 67°; O2-C3-C5-C6 -67°; C3-C5-C6-C7 -96°; C8-C9-N10-H23 -26°, 1.57

## CC(=O)/C=C\C=C/CN

- 1: C1-C2-C4-C5 -177°; C4-C5-C6-C7 -177°; C6-C7-C8-N9 -119°; C7-C8-N9-H19 54°, 0.00
- 2: C1-C2-C4-C5 -178°; C4-C5-C6-C7 -178°; C6-C7-C8-N9 -126°; C7-C8-N9-H19 67°, 0.11
- 3: C1-C2-C4-C5 175°; C4-C5-C6-C7 179°; C6-C7-C8-N9 66°; C7-C8-N9-H19 170°, 1.06
- 4: C1-C2-C4-C5 -175°; C4-C5-C6-C7 -178°; C6-C7-C8-N9 -117°; C7-C8-N9-H19 -55°, 1.41
- 5: C1-C2-C4-C5 -2°; C4-C5-C6-C7 175°; C6-C7-C8-N9 130°; C7-C8-N9-H19 -68°, 1.83

## CC(=O)/C=C\C=C\CN

- 1: C1-C2-C4-C5 179°; C4-C5-C6-C7 179°; C6-C7-C8-N9 -1°; C7-C8-N9-H19 60°, 0.00
- 2: C1-C2-C4-C5 179°; C4-C5-C6-C7 179°; C6-C7-C8-N9 -129°; C7-C8-N9-H19 -175°, 0.37
- 3: C1-C2-C4-C5 -180°; C4-C5-C6-C7 -180°; C6-C7-C8-N9 118°; C7-C8-N9-H19 62°, 0.56
- 4: C1-C2-C4-C5 -175°; C4-C5-C6-C7 -178°; C6-C7-C8-N9 0°; C7-C8-N9-H19 -62°, 0.97
- 5: C1-C2-C4-C5 178°; C4-C5-C6-C7 180°; C6-C7-C8-N9 -129°; C7-C8-N9-H19 -65°, 2.10

## CC[C@H](Br)C(C)(C)C

- 1: C1-C2-C3-Br4 -67°; C2-C3-C5-C6 -64°, 0.00
- 2: C1-C2-C3-Br4 68°; C2-C3-C5-C6 75°, 2.14